**Computed electron affinities of radicals (isolated molecules, 298.15 K, from a machine-learned potential, ±0.6 kcal/mol)**

radical	anion	electron affinity (kcal/mol)
C=CC1NC(=O)[C]1c1ccccc1	C=CC1NC(=O)[C-]1c1ccccc1	46.9
C=CC1[N]C(=O)C1c1ccccc1	C=CC1[N-]C(=O)C1c1ccccc1	71.5
[O]C(CB(O)O)Oc1ccccc1	[O-]C(CB(O)O)Oc1ccccc1	80.6
[O]B(O)CC(O)Oc1ccccc1	[O-]B(O)CC(O)Oc1ccccc1	90.8